**Conformers (computed, isolated molecules, atoms numbered as in the SMILES, hydrogens last, ±0.1 kcal/mol)**

O=C(O)[C@@H]1CC[C@H]2CCC[C@]2(Oc2ccccc2)C1

| conformer | shape | energy above the lowest (kcal/mol) |
| --- | --- | --- |
| 1 | O1-C2-O3-H20 1°; O1-C2-C4-C5 14°; C10-C11-O12-C13 -56°; C11-O12-C13-C14 103°; C2 on C4 equatorial; C8 on C7 equatorial; C10 on C11 equatorial; O12 on C11 axial | 0.00 |
| 2 | O1-C2-O3-H20 0°; O1-C2-C4-C5 111°; C10-C11-O12-C13 -70°; C11-O12-C13-C14 -177°; C2 on C4 equatorial; C8 on C7 equatorial; C10 on C11 equatorial; O12 on C11 axial | 0.05 |
| 3 | O1-C2-O3-H20 1°; O1-C2-C4-C5 16°; C10-C11-O12-C13 -68°; C11-O12-C13-C14 0°; C2 on C4 equatorial; C8 on C7 equatorial; C10 on C11 equatorial; O12 on C11 axial | 0.38 |
| 4 | O1-C2-O3-H20 1°; O1-C2-C4-C5 -102°; C10-C11-O12-C13 -70°; C11-O12-C13-C14 4°; C2 on C4 equatorial; C8 on C7 equatorial; C10 on C11 equatorial; O12 on C11 axial | 1.17 |

CCn1ncc(C(=O)Oc2nncc(SCOC)c2CCO)n1

| conformer | shape | energy above the lowest (kcal/mol) |
| --- | --- | --- |
| 1 | C1-C2-N3-N4 -91°; C5-C6-C7-O8 -5°; C6-C7-O9-C10 -176°; C7-O9-C10-N11 86°; C13-C14-S15-C16 17° | 0.00 |
| 2 | C1-C2-N3-N4 -89°; C5-C6-C7-O8 179°; C6-C7-O9-C10 -178°; C7-O9-C10-N11 100°; C13-C14-S15-C16 -22° | 0.81 |
| 3 | C1-C2-N3-N4 89°; C5-C6-C7-O8 0°; C6-C7-O9-C10 176°; C7-O9-C10-N11 -99°; C13-C14-S15-C16 -11° | 1.37 |
| 4 | C1-C2-N3-N4 -87°; C5-C6-C7-O8 -16°; C6-C7-O9-C10 -42°; C7-O9-C10-N11 -41°; C13-C14-S15-C16 119° | 1.89 |
| 5 | C1-C2-N3-N4 88°; C5-C6-C7-O8 -176°; C6-C7-O9-C10 -175°; C7-O9-C10-N11 93°; C13-C14-S15-C16 123° | 2.22 |

CCCCc1ccc2c([C@@H](O)OC)c(CN)ccc2c1

| conformer | shape | energy above the lowest (kcal/mol) |
| --- | --- | --- |
| 1 | C1-C2-C3-C4 63°; C2-C3-C4-C5 58°; C3-C4-C5-C6 65°; C8-C9-C10-O11 166°; C9-C10-O11-H33 -33°; hydrogen bond O11-H···N16 1.83 Å | 0.00 |
| 2 | C1-C2-C3-C4 -63°; C2-C3-C4-C5 -60°; C3-C4-C5-C6 107°; C8-C9-C10-O11 -67°; C9-C10-O11-H33 45° | 0.73 |
| 3 | C1-C2-C3-C4 -180°; C2-C3-C4-C5 65°; C3-C4-C5-C6 73°; C8-C9-C10-O11 75°; C9-C10-O11-H33 37°; hydrogen bond N16-H···O12 2.26 Å | 1.11 |
| 4 | C1-C2-C3-C4 65°; C2-C3-C4-C5 61°; C3-C4-C5-C6 69°; C8-C9-C10-O11 97°; C9-C10-O11-H33 38° | 1.19 |
| 5 | C1-C2-C3-C4 178°; C2-C3-C4-C5 64°; C3-C4-C5-C6 72°; C8-C9-C10-O11 -53°; C9-C10-O11-H33 -148° | 2.42 |

O=C(c1ccc2c(n1)CCCC2)[C@@H]1CSc2n[nH]nc21

| conformer | shape | energy above the lowest (kcal/mol) |
| --- | --- | --- |
| 1 | O1-C2-C3-C4 10°; O1-C2-C13-C14 14° | 0.00 |
| 2 | O1-C2-C3-C4 14°; O1-C2-C13-C14 10° | 0.28 |
| 3 | O1-C2-C3-C4 -1°; O1-C2-C13-C14 105° | 0.60 |
| 4 | O1-C2-C3-C4 -1°; O1-C2-C13-C14 105° | 0.61 |
| 5 | O1-C2-C3-C4 -9°; O1-C2-C13-C14 -112° | 0.61 |

CC(=O)OC[C@@H](C)S(C)(=O)=O

| conformer | shape | energy above the lowest (kcal/mol) |
| --- | --- | --- |
| 1 | C1-C2-O4-C5 170°; C2-O4-C5-C6 -106°; O4-C5-C6-C7 -56°; C5-C6-S8-C9 57° | 0.00 |
| 2 | C1-C2-O4-C5 -171°; C2-O4-C5-C6 105°; O4-C5-C6-C7 170°; C5-C6-S8-C9 -60° | 0.19 |
| 3 | C1-C2-O4-C5 -179°; C2-O4-C5-C6 -80°; O4-C5-C6-C7 170°; C5-C6-S8-C9 70° | 0.24 |
| 4 | C1-C2-O4-C5 180°; C2-O4-C5-C6 81°; O4-C5-C6-C7 74°; C5-C6-S8-C9 73° | 0.30 |
| 5 | C1-C2-O4-C5 -179°; C2-O4-C5-C6 -175°; O4-C5-C6-C7 173°; C5-C6-S8-C9 74° | 0.92 |

O=C(O)[C@@H]1CCCOCC1

| conformer | shape | energy above the lowest (kcal/mol) |
| --- | --- | --- |
| 1 | O1-C2-O3-H11 1°; O1-C2-C4-C5 21° | 0.00 |
| 2 | O1-C2-O3-H11 0°; O1-C2-C4-C5 16° | 0.22 |
| 3 | O1-C2-O3-H11 0°; O1-C2-C4-C5 -112° | 0.62 |
| 4 | O1-C2-O3-H11 0°; O1-C2-C4-C5 -138° | 1.83 |
| 5 | O1-C2-O3-H11 -1°; O1-C2-C4-C5 126° | 2.49 |